**Electron affinities of radicals, computed (isolated molecules, 298.15 K, ±0.5 kcal/mol)**

radical: anion | electron affinity (kcal/mol)
N#C[C]1CCC(C(=O)O)C1: N#C[C-]1CCC(C(=O)O)C1 | 38.0
N#CC1CC[C](C(=O)O)C1: N#CC1CC[C-](C(=O)O)C1 | 45.1
C=C[C](CC=O)C(=O)O: C=C[C-](CC=O)C(=O)O | 50.6
C=CC([CH]C=O)C(=O)O: C=CC([CH-]C=O)C(=O)O | 70.0
N#CC1CCC(C([O])=O)C1: N#CC1CCC(C(=O)[O-])C1 | 89.3
C=CC(CC=O)C([O])=O: C=CC(CC=O)C(=O)[O-] | 89.4